## Calculated conformers (gas phase, atoms numbered as in the SMILES, hydrogens last, from a machine-learned potential, ±0.004 eV)

### C1CCC(O[C@@H]2C[C@H]3NCC[C@H]32)C1

conformer  shape                                energy above the lowest (eV)
1          C3-C4-O5-C6 -165°; C4-O5-C6-C7 178°  0.000
2          C3-C4-O5-C6 163°; C4-O5-C6-C7 -76°   0.004
3          C3-C4-O5-C6 -71°; C4-O5-C6-C7 -165°  0.006
4          C3-C4-O5-C6 73°; C4-O5-C6-C7 -86°    0.039

### C1CCC(O[C@@H]2C[C@@H]3OCCC[C@@H]3CCCS2)CC1

conformer  shape                                                                                            energy above the lowest (eV)
1          C3-C4-O5-C6 -155°; C4-O5-C6-C7 -161°                                                             0.000
2          C3-C4-O5-C6 -72°; C4-O5-C6-C7 -139°; O5 on C4 equatorial; C7 on C8 equatorial; C14 on C13 axial  0.123
3          C3-C4-O5-C6 -123°; C4-O5-C6-C7 -74°                                                              0.171
4          C3-C4-O5-C6 -87°; C4-O5-C6-C7 81°                                                                0.216